## Geometry, computed (gas phase, Å, at the energy minimum)

### N#C[C@@H](CO)[C@@]1(OC(F)(F)F)OC[C@@H](C(=O)NC2CC2)O1, C11H13F3N2O5

34
N#C[C@@H](CO)[C@@]1(OC(F)(F)F)OC[C@@H](C(=O)NC2CC2)O1 C11H13F3N2O5
O 0.6506 -0.8168 1.5093
H -3.6721 0.0780 0.1572
C 1.3474 -0.0331 0.6376
O 3.0076 1.8274 2.5805
H -0.4312 -2.5399 1.2087
H -3.0028 1.8495 -1.4263
C 3.5943 -0.3298 -0.2430
F 4.8248 -0.3995 0.2381
H -4.9976 -0.4817 -0.9725
H 1.1498 1.0512 3.1066
F 3.4749 0.8044 -0.9296
H 1.8213 2.0205 0.3016
C -4.0293 -0.0212 -0.8565
F 3.4314 -1.3370 -1.0983
C 1.1929 1.4458 0.9817
N -1.6258 -0.4383 -1.5068
H -3.2783 -0.9586 -2.7158
H 3.3620 0.9436 2.4594
N -1.2958 2.1564 0.5817
C -1.1373 -1.6081 -1.0690
O 0.9203 -0.3135 -0.6440
C 0.4643 -2.0659 0.8257
H 0.8713 -2.2706 -1.3108
O -1.7633 -2.6530 -1.0089
C -2.9948 -0.3070 -1.9029
H -1.0343 0.3732 -1.4751
O 2.7476 -0.4064 0.8064
H 1.2359 2.7612 2.6732
C -0.1997 1.8343 0.7565
C -3.6116 1.0522 -1.8264
H 1.3368 -2.6982 0.9771
C 0.3207 -1.6242 -0.6313
C 1.6126 1.7711 2.4295
H -4.2924 1.3340 -2.6138

Rotational constants (GHz): 0.528, 0.217, 0.183

### N#C[C@@H](CO)[C@@]1(OC(F)(F)F)OC[C@H](C(=O)NC2CC2)O1, C11H13F3N2O5

34
N#C[C@@H](CO)[C@@]1(OC(F)(F)F)OC[C@H](C(=O)NC2CC2)O1 C11H13F3N2O5
H 3.2721 -3.9641 -1.2472
C 2.7024 -3.0545 -1.3505
C 2.1352 0.2535 0.1194
O -2.1636 -0.1541 -0.2397
C -1.4678 1.9395 2.6303
C 3.3729 -1.8473 -1.9474
H -3.9846 2.2104 2.2661
C -2.2458 1.0670 1.7494
O -1.0551 1.8885 -0.1551
H 2.7641 -1.1783 -2.5351
O 3.1162 0.9001 -0.2001
C -1.3570 0.7420 0.5425
H 1.1999 1.5075 1.5694
C 3.0825 -1.8962 -0.4804
H 4.4040 -1.9268 -2.2521
F -2.5575 -1.3562 -1.9829
H -3.3875 2.5214 0.6342
H 0.5875 1.6555 -1.4022
F -1.0314 -2.0313 -0.6358
H -4.2293 0.4064 0.1321
H 0.6732 2.9857 -0.2195
C -1.5974 -0.9491 -1.1717
F -0.6655 -0.3323 -1.8946
H 3.9226 -2.0134 0.1889
H 1.1697 -1.5135 0.3470
O -4.5450 0.8176 0.9398
C 0.9239 0.9948 0.6486
N -0.8478 2.6468 3.3022
O -0.1796 0.1168 0.9149
C 0.3569 1.9622 -0.3850
H -2.4582 0.1347 2.2733
H 1.6506 -3.1898 -1.5548
N 2.0187 -1.0844 0.0222
C -3.5793 1.7409 1.3736

Rotational constants (GHz): 0.492, 0.243, 0.186

### N#C[C@@H](CO)[C@]1(OC(F)(F)F)OC[C@H](C(=O)NC2CC2)O1, C11H13F3N2O5

34
N#C[C@@H](CO)[C@]1(OC(F)(F)F)OC[C@H](C(=O)NC2CC2)O1 C11H13F3N2O5
H 0.4422 -2.3170 -0.9243
C -0.8260 -0.6966 1.1714
C -1.7896 -2.4528 2.5423
H 0.8419 2.8834 -2.7559
H 2.5021 3.6300 -2.7083
C 0.6672 -1.3940 -0.3961
C 2.4243 1.5250 -2.0388
C -2.9293 0.7415 0.8994
F -1.8083 -1.6014 3.5633
H 1.7283 0.9247 -4.0388
C -0.7068 1.7133 1.2183
C 2.4435 1.5561 -3.5356
H 3.3738 1.5980 -1.5283
N -0.0667 2.6036 0.8518
H 3.4035 1.6484 -4.0178
C 1.9105 2.7300 -2.7587
N 1.4580 0.6940 -1.3893
O -1.7086 -1.8443 1.3370
O -3.9235 -0.0658 1.4725
C 1.6797 -0.6225 -1.2263
F -2.9162 -3.1489 2.5571
H 0.7053 1.1279 -0.8806
H -3.7729 -0.9726 1.1978
H -1.6976 0.5714 2.6676
F -0.7839 -3.3000 2.7464
H -2.8128 0.5600 -0.1710
O -0.5432 -0.6564 -0.1733
H 2.2164 -1.3204 1.1667
C -1.5564 0.5804 1.5884
H 1.1088 -2.7100 1.3011
H -3.2494 1.7714 1.0361
O 0.3428 -0.8634 1.8577
C 1.1976 -1.6636 1.0238
O 2.6455 -1.2294 -1.6554

Rotational constants (GHz): 0.590, 0.196, 0.166

### COC(=O)[C@@H]1C[N@@]1C1CC1, C7H11NO2

21
COC(=O)[C@@H]1C[N@@]1C1CC1 C7H11NO2
O -0.6891 -0.4389 2.4735
H 1.3865 -1.9439 -1.1105
C 1.4391 -1.0907 -0.4454
H -1.5319 -0.1725 4.2838
C 0.3838 -0.1856 1.7053
H 0.9358 1.4964 -2.9426
H -2.0877 0.8410 -2.6658
H 0.2496 -0.2987 4.3201
C -0.6081 0.1105 3.7932
C -1.1223 1.0639 -2.2388
H -0.6527 -1.4123 0.2178
O 1.3423 0.4405 2.0738
H -0.0265 0.4340 -4.0786
H -0.5586 -1.0834 -2.1512
H 2.4005 -0.8657 -0.0081
N 0.6242 0.0647 -0.7649
C 0.2222 -0.7917 0.3563
C 0.1054 0.8219 -3.0806
H -0.5124 1.1918 3.7446
H -1.0914 1.8968 -1.5538
C -0.2088 -0.0781 -1.9281

Rotational constants (GHz): 3.075, 0.682, 0.624

### CC(=O)N[C@@H]1[C@@H](C=O)CCO[C@@H]1S(C)(=O)=O, C9H15NO5S

31
CC(=O)N[C@@H]1[C@@H](C=O)CCO[C@@H]1S(C)(=O)=O C9H15NO5S
H 3.0048 -0.6397 0.0738
C 1.1008 -2.5685 -0.1122
H 0.5258 -4.5520 0.3611
H 2.1268 -4.1030 0.9306
C -1.1420 0.2721 -0.3878
O -1.6585 -0.5892 2.0609
H 1.7529 2.7057 -1.2167
O 1.6587 -2.5835 -1.1963
H -0.4475 2.9345 -0.1630
H -1.8691 -0.4860 -0.6859
H 0.3393 -0.6800 -1.5454
H 1.1439 1.5149 -2.3495
C 0.2699 -0.3158 -0.5172
H -3.6201 1.4675 2.1386
S -1.6252 0.6542 1.3314
C 1.1042 -3.7523 0.8193
H -3.2760 2.1088 0.5015
C 1.3354 0.7762 -0.3483
H -0.6507 3.1172 -1.9153
H -3.8864 0.4325 0.7065
O -1.3583 1.3838 -1.2005
C 2.7339 0.2319 -0.5406
C -3.2809 1.2267 1.1335
O 3.5355 0.7326 -1.2912
H 0.6857 -3.5225 1.7964
H 1.2864 1.1453 0.6824
H -0.0622 -1.5057 1.2150
O -0.8304 1.7379 1.8375
C -0.3656 2.4286 -1.1248
N 0.4356 -1.4687 0.3393
C 1.0331 1.8964 -1.3331

Rotational constants (GHz): 0.635, 0.420, 0.297

### CC(=O)N[C@@H]1[C@H](C=O)CCO[C@@H]1S(C)(=O)=O, C9H15NO5S

31
CC(=O)N[C@@H]1[C@H](C=O)CCO[C@@H]1S(C)(=O)=O C9H15NO5S
H 1.5096 2.4049 -0.3380
H -1.2828 -2.4631 0.1956
C -0.8619 -2.2038 1.1680
H -0.8220 -3.1251 1.7482
N 0.0565 -0.3616 -1.0655
H -0.0611 0.7338 2.1536
O -1.3822 3.0182 1.5653
O 1.8623 0.7394 -1.8841
O 1.1432 -3.6925 -0.1104
H 1.4321 2.8207 1.4183
H -0.9370 -0.4571 -1.2053
H 0.8502 3.9795 0.2009
C 0.5387 -1.6395 0.9752
H -2.7867 -1.5005 1.8785
H 0.7250 0.4958 -4.1716
C -1.7477 -1.1841 1.8582
C 0.7431 0.2873 -2.0593
C -0.4535 0.6138 1.1346
O -1.7393 0.0594 1.1534
H 2.3823 -2.1093 -0.1699
C 0.9606 2.9246 0.4438
C 0.4959 -0.2549 0.3098
C 0.0075 0.4003 -3.3638
H 1.4970 0.1750 0.2854
S -0.6905 2.3107 0.5317
H -0.6427 -0.4543 -3.5389
H -0.6060 1.3002 -3.3201
H -1.4149 -1.0094 2.8874
H 1.0274 -1.5174 1.9511
O -1.2304 2.2628 -0.7961
C 1.4273 -2.5540 0.1640

Rotational constants (GHz): 0.653, 0.429, 0.315